Relaxed molecules: calculated positions (Å); atoms in no particular order

atom,x (Å),y (Å),z (Å)
H1,-0.595,2.229,0.152
C2,0.449,0.936,-0.774
H3,0.606,0.684,-1.821
H4,1.434,0.992,-0.290
H5,-1.373,-0.224,1.706
H6,-0.272,-2.267,0.319
O7,-0.205,2.183,-0.729
H8,0.506,-1.790,-1.192
H9,-1.335,-0.201,-0.598
H10,1.292,-1.449,0.352
N11,-0.644,0.327,1.273
C12,-0.372,-0.145,-0.088
C13,0.328,-1.493,-0.158
H14,0.184,0.216,1.847

Bonds of each atom but hydrogen, with their lengths:
C2: H3 1.088, H4 1.099, O7 1.409, C12 1.521
O7: H1 0.965, C2 1.409
N11: H5 1.011, C12 1.466, H14 1.014
C12: C2 1.521, H9 1.091, N11 1.466, C13 1.521
C13: H6 1.089, H8 1.090, H10 1.091, C12 1.521

C12 [C@@H]: H9, N11, C2 clockwise seen from C13

SMILES: C[C@@H](N)CO

Atoms in the order of the SMILES: C13, C12, N11, C2, O7

---

atom,x (Å),y (Å),z (Å)
H1,-0.924,1.418,-3.088
H2,-1.792,-0.770,-2.642
C3,1.256,-0.981,-0.331
O4,-0.854,-0.568,-2.552
C5,1.347,-0.990,2.087
H6,0.533,2.077,0.894
H7,1.746,-2.701,0.851
C8,0.795,1.025,0.875
C9,-1.870,1.146,-1.213
C10,0.614,1.081,-1.640
O11,-3.097,0.432,-1.407
H12,1.342,-1.517,-1.266
H13,0.922,0.899,3.014
H14,-2.784,0.554,0.697
C15,-0.779,0.797,-2.197
N16,1.628,-1.649,3.288
C17,1.472,-1.653,0.864
H18,-1.853,-0.781,-0.168
C19,0.909,0.370,-0.349
H20,1.333,0.793,-2.408
C21,1.009,0.363,2.078
H22,1.165,-1.254,4.090
H23,0.710,2.159,-1.499
H24,1.497,-2.645,3.249
H25,-2.000,2.205,-1.015
C26,-2.327,0.191,-0.213

Bonds of each atom but hydrogen, with their lengths:
C3: H12 1.081, C17 1.388, C19 1.395
O4: H2 0.964, C15 1.412
C5: N16 1.398, C17 1.397, C21 1.395
C8: H6 1.084, C19 1.393, C21 1.390
C9: O11 1.433, C15 1.510, H25 1.085, C26 1.456
C10: C15 1.527, C19 1.503, H20 1.091, H23 1.091
O11: C9 1.433, C26 1.441
C15: H1 1.096, O4 1.412, C9 1.510, C10 1.527
N16: C5 1.398, H22 1.007, H24 1.005
C17: C3 1.388, C5 1.397, H7 1.083
C19: C3 1.395, C8 1.393, C10 1.503
C21: C5 1.395, C8 1.390, H13 1.082
C26: C9 1.456, O11 1.441, H14 1.081, H18 1.082

Aromatic bonds: C3:C17, C3:C19, C5:C17, C5:C21, C8:C19, C8:C21

C15 [C@@H]: H1, O4, C9 clockwise seen from C10

SMILES: Nc1ccc(C[C@@H](O)[C@@H]2CO2)cc1

Atoms in the order of the SMILES: N16, C5, C17, C3, C19, C10, C15, O4, C9, C26, O11, C8, C21

---

atom,x (Å),y (Å),z (Å)
H1,-1.037,1.542,0.360
C2,2.443,0.166,-0.517
C3,2.960,1.799,1.675
H4,1.296,2.961,1.000
C5,0.464,1.580,-1.184
H6,3.184,2.422,2.528
H7,-0.688,-1.961,-1.546
H8,-2.925,-0.177,0.000
C9,1.908,2.087,0.814
H10,2.238,-0.472,-1.367
C11,3.738,0.687,1.414
H12,-3.697,-3.086,1.695
N13,-2.156,-0.815,0.126
O14,-1.545,-2.981,0.111
C15,-0.861,1.079,-0.613
O16,-0.657,-1.008,-1.696
H17,-4.259,-3.132,0.031
C18,-2.408,-2.137,0.312
C19,-0.879,-0.428,-0.428
H20,0.364,2.655,-1.330
H21,-4.415,-1.633,0.973
C22,-3.790,-2.502,0.783
H23,0.612,1.122,-2.162
C24,1.634,1.278,-0.289
H25,4.137,-0.997,0.161
C26,3.502,-0.140,0.331
F27,4.761,0.402,2.238
H28,-1.871,0.970,-2.251
O29,-1.952,1.468,-1.432
H30,-0.101,-0.745,0.267

Bonds of each atom but hydrogen, with their lengths:
C2: H10 1.082, C24 1.394, C26 1.391
C3: H6 1.080, C9 1.390, C11 1.382
C5: C15 1.527, H20 1.089, H23 1.090, C24 1.504
C9: C3 1.390, H4 1.083, C24 1.395
C11: C3 1.382, C26 1.383, F27 1.344
N13: H8 1.007, C18 1.359, C19 1.445
O14: C18 1.224
C15: H1 1.092, C5 1.527, C19 1.518, O29 1.419
O16: H7 0.965, C19 1.412
C18: N13 1.359, O14 1.224, C22 1.505
C19: N13 1.445, C15 1.518, O16 1.412, H30 1.090
C22: H12 1.087, H17 1.087, C18 1.505, H21 1.087
C24: C2 1.394, C5 1.504, C9 1.395
C26: C2 1.391, C11 1.383, H25 1.080
F27: C11 1.344
O29: C15 1.419, H28 0.962

Double bond: O14=C18
Aromatic bonds: C2:C24, C2:C26, C3:C9, C3:C11, C9:C24, C11:C26

C19 [C@@H]: H30, O16, C15 clockwise seen from N13
C15 [C@H]: H1, O29, C5 anticlockwise seen from C19

SMILES: CC(=O)N[C@@H](O)[C@H](O)Cc1ccc(F)cc1

Atoms in the order of the SMILES: C22, C18, O14, N13, C19, O16, C15, O29, C5, C24, C2, C26, C11, F27, C3, C9

---

atom,x (Å),y (Å),z (Å)
O1,1.872,-1.864,0.419
H2,-4.189,2.576,0.320
O3,-2.510,1.260,-1.617
H4,-4.236,0.803,0.545
O5,1.139,1.500,-0.508
C6,-3.653,1.706,0.691
H7,1.961,-0.799,-1.353
S8,-2.193,1.595,-0.269
H9,2.739,-3.676,0.644
O10,-1.552,0.351,0.454
H11,-0.607,-0.308,-1.284
H12,-0.503,-1.350,0.164
C13,2.008,-0.643,-0.268
C14,2.911,-2.758,0.090
H15,2.915,-2.978,-0.982
H16,2.963,-0.164,-0.038
H17,3.886,-2.345,0.366
C18,-0.447,-0.331,-0.206
O19,-1.387,2.753,-0.019
H20,0.450,2.137,-0.284
H21,0.927,0.409,1.246
H22,-3.377,1.842,1.731
C23,0.888,0.285,0.159

Bonds of each atom but hydrogen, with their lengths:
O1: C13 1.408, C14 1.410
O3: S8 1.425
O5: H20 0.965, C23 1.409
C6: H2 1.087, H4 1.085, S8 1.751, H22 1.085
S8: O3 1.425, C6 1.751, O10 1.575, O19 1.433
O10: S8 1.575, C18 1.457
C13: O1 1.408, H7 1.097, H16 1.093, C23 1.516
C14: O1 1.410, H9 1.086, H15 1.094, H17 1.094
C18: O10 1.457, H11 1.090, H12 1.086, C23 1.515
O19: S8 1.433
C23: O5 1.409, C13 1.516, C18 1.515, H21 1.095

Double bonds: O3=S8, S8=O19

C23 [C@@H]: H21, O5, C18 clockwise seen from C13

SMILES: COC[C@@H](O)COS(C)(=O)=O

Atoms in the order of the SMILES: C14, O1, C13, C23, O5, C18, O10, S8, C6, O19, O3

---

atom,x (Å),y (Å),z (Å)
H1,-1.759,-1.211,-0.132
H2,1.510,-3.337,-2.669
C3,-0.679,0.682,1.523
H4,1.953,0.654,0.888
H5,-2.456,1.082,0.371
C6,-1.058,2.634,-0.019
H7,3.104,-0.701,-0.812
C8,0.014,-0.168,0.496
H9,-1.797,3.316,-0.436
H10,-0.529,2.129,-0.826
H11,0.045,1.225,2.130
H12,2.953,-2.605,-2.286
C13,1.386,-0.051,0.294
C14,2.038,-0.817,-0.662
H15,-0.612,-2.574,-1.821
C16,-0.048,-1.863,-1.230
H17,-2.208,2.187,1.723
C18,-0.694,-1.088,-0.280
F19,-0.126,3.400,0.674
O20,-1.173,-0.100,3.592
N21,1.966,-2.472,-2.434
C22,1.328,-1.737,-1.435
C23,-1.701,1.647,0.922
N24,-1.454,-0.230,2.427

Bonds of each atom but hydrogen, with their lengths:
C3: C8 1.502, H11 1.090, C23 1.529, N24 1.500
C6: H9 1.089, H10 1.089, F19 1.391, C23 1.508
C8: C3 1.502, C13 1.392, C18 1.396
C13: H4 1.082, C8 1.392, C14 1.388
C14: H7 1.083, C13 1.388, C22 1.396
C16: H15 1.083, C18 1.386, C22 1.397
C18: H1 1.082, C8 1.396, C16 1.386
F19: C6 1.391
O20: N24 1.205
N21: H2 1.006, H12 1.007, C22 1.395
C22: C14 1.396, C16 1.397, N21 1.395
C23: C3 1.529, H5 1.092, C6 1.508, H17 1.091
N24: C3 1.500, O20 1.205

Double bond: O20=N24
Aromatic bonds: C8:C13, C8:C18, C13:C14, C14:C22, C16:C18, C16:C22

C3 [C@@H]: H11, C23, N24 clockwise seen from C8

SMILES: Nc1ccc([C@@H](CCF)N=O)cc1

Atoms in the order of the SMILES: N21, C22, C14, C13, C8, C3, C23, C6, F19, N24, O20, C18, C16

---

atom,x (Å),y (Å),z (Å)
C1,0.325,2.768,0.708
C2,1.043,-1.136,-0.637
N3,0.769,0.446,1.295
H4,2.246,1.845,0.933
H5,0.585,-1.050,3.386
H6,0.218,2.967,1.776
C7,-0.291,-1.805,-2.763
H8,0.787,3.649,0.259
H9,-1.504,1.633,0.514
H10,1.386,1.370,-0.531
C11,-0.099,-0.885,-1.594
H12,-0.627,-1.381,-3.697
H13,1.943,-0.623,-0.977
H14,-0.580,-2.394,3.195
H15,-1.712,3.367,0.256
H16,-0.960,2.377,-0.990
H17,-2.246,-1.434,-1.767
C18,-1.258,-1.837,-1.610
H19,-0.338,0.156,-1.758
C20,0.695,-0.699,0.763
O21,0.215,-1.750,1.468
H22,1.259,-2.203,-0.607
H23,0.398,-2.632,-2.861
H24,-1.034,-0.719,2.763
C25,-0.230,-1.451,2.787
C26,1.263,1.580,0.537
H27,-1.210,-2.680,-0.935
C28,-1.042,2.524,0.088

Bonds of each atom but hydrogen, with their lengths:
C1: H6 1.092, H8 1.091, C26 1.523, C28 1.521
C2: C11 1.511, H13 1.090, C20 1.507, H22 1.089
N3: C20 1.265, C26 1.451
C7: C11 1.500, H12 1.079, C18 1.505, H23 1.081
C11: C2 1.511, C7 1.500, C18 1.500, H19 1.081
C18: C7 1.505, C11 1.500, H17 1.079, H27 1.081
C20: C2 1.507, N3 1.265, O21 1.354
O21: C20 1.354, C25 1.424
C25: H5 1.088, H14 1.085, O21 1.424, H24 1.088
C26: C1 1.523, N3 1.451, H4 1.092, H10 1.095
C28: C1 1.521, H9 1.090, H15 1.090, H16 1.091

Double bond: N3=C20

N3=C20 E: C26 and O21 on opposite sides

SMILES: CCC/N=C(\CC1CC1)OC

Atoms in the order of the SMILES: C28, C1, C26, N3, C20, C2, C11, C7, C18, O21, C25

---

atom,x (Å),y (Å),z (Å)
H1,0.802,-2.717,2.042
H2,2.385,-0.987,-0.796
C3,-0.109,2.739,-0.409
H4,1.242,-0.030,3.172
C5,2.306,-0.452,0.149
Si6,-0.741,-2.060,-2.159
H7,-0.465,0.329,2.930
C8,-0.650,0.208,-0.342
Si9,0.582,-0.575,0.861
H10,2.574,0.591,-0.030
H11,3.038,-0.873,0.840
H12,-1.842,0.194,-2.046
C13,-1.469,2.605,-1.039
C14,-1.136,-0.387,-1.451
H15,0.061,3.545,0.290
H16,-0.880,-2.438,1.590
H17,-0.952,-1.998,-3.619
H18,-1.618,-3.117,-1.613
H19,0.276,-3.022,0.392
H20,-1.504,2.285,-2.070
C21,0.151,-2.354,1.243
H22,-1.476,1.738,0.977
H23,0.740,2.472,-1.021
C24,0.520,0.383,2.465
H25,-2.227,3.322,-0.762
H26,0.765,1.435,2.315
C27,-1.032,1.615,-0.003
H28,0.661,-2.448,-1.907

Bonds of each atom but hydrogen, with their lengths:
C3: C13 1.505, H15 1.080, H23 1.080, C27 1.510
C5: H2 1.089, Si9 1.869, H10 1.092, H11 1.091
Si6: C14 1.859, H17 1.476, H18 1.478, H28 1.476
C8: Si9 1.892, C14 1.349, C27 1.497
Si9: C5 1.869, C8 1.892, C21 1.870, C24 1.869
C13: C3 1.505, H20 1.080, H25 1.080, C27 1.498
C14: Si6 1.859, C8 1.349, H12 1.091
C21: H1 1.093, Si9 1.870, H16 1.091, H19 1.089
C24: H4 1.092, H7 1.091, Si9 1.869, H26 1.091
C27: C3 1.510, C8 1.497, C13 1.498, H22 1.083

Double bond: C8=C14

C8=C14 Z: Si9 and Si6 on the same side

SMILES: C[Si](C)(C)/C(=C\[SiH3])C1CC1

Atoms in the order of the SMILES: C24, Si9, C21, C5, C8, C14, Si6, C27, C3, C13

---

atom,x (Å),y (Å),z (Å)
H1,0.294,-0.032,-3.579
H2,2.369,-0.358,0.851
C3,-0.346,-0.093,-2.698
N4,-2.752,-0.073,0.957
H5,2.089,1.625,-2.042
C6,1.403,1.495,-1.207
C7,0.859,-1.519,1.955
C8,0.231,-0.211,1.520
H9,1.949,1.672,-0.283
H10,-2.158,0.019,-1.029
H11,-0.960,-0.987,-2.797
C12,1.725,-0.325,1.716
H13,0.594,2.222,-1.290
O14,-2.481,-0.339,2.121
O15,-3.879,0.193,0.551
H16,-0.984,0.790,-2.671
P17,0.759,-0.228,-1.246
C18,-1.710,-0.067,-0.055
C19,-0.391,-0.136,0.178
H20,2.132,0.194,2.569
H21,0.899,-2.304,1.215
H22,0.663,-1.839,2.966
H23,-0.304,0.302,2.300

Bonds of each atom but hydrogen, with their lengths:
C3: H1 1.091, H11 1.089, H16 1.090, P17 1.830
N4: O14 1.224, O15 1.227, C18 1.453
C6: H5 1.088, H9 1.088, H13 1.091, P17 1.840
C7: C8 1.515, C12 1.494, H21 1.080, H22 1.078
C8: C7 1.515, C12 1.511, C19 1.481, H23 1.076
C12: H2 1.079, C7 1.494, C8 1.511, H20 1.078
O14: N4 1.224
O15: N4 1.227
P17: C3 1.830, C6 1.840, C19 1.833
C18: N4 1.453, H10 1.076, C19 1.341
C19: C8 1.481, P17 1.833, C18 1.341

Double bonds: N4=O14, C18=C19

C19=C18 E: P17 and N4 on opposite sides

SMILES: CP(C)/C(=C/[N+](=O)[O-])C1CC1

Atoms in the order of the SMILES: C6, P17, C3, C19, C18, N4, O14, O15, C8, C12, C7